Calculated enthalpies of isomers of C12H12O3 (isolated molecules, 298.15 K, ±3 kJ/mol)

{"isomer": "CC(=O)C(=O)CC(=O)c1ccc(C)cc1", "delta_h_relative_to_the_lowest_isomer_listed_kj_per_mol": 14}
{"isomer": "CCc1ccc2cc(OC(C)=O)oc2c1", "delta_h_relative_to_the_lowest_isomer_listed_kj_per_mol": 0}